Enthalpies of isomers, computed (isolated molecules, 298.15 K):

C3H8N2O2S (±0.8 kJ/mol)

| isomer | ΔH relative to the lowest isomer listed (kJ/mol) |
| --- | --- |
| CS(=O)(=O)[N@@]1C[C@H]1N | 4 |
| CS(=O)(=O)[N@@]1C[C@@H]1N | 0 |

C3H4FN (±0.6 kJ/mol)

| isomer | ΔH relative to the lowest isomer listed (kJ/mol) |
| --- | --- |
| C=C/C=N\F | 2 |
| C=C/C=N/F | 0 |

C10H17ClN6O4 (±1.3 kJ/mol)

| isomer | ΔH relative to the lowest isomer listed (kJ/mol) |
| --- | --- |
| COC(=O)[C@@]1(OC)N[C@](Cl)(N(C)C)C[C@@H]1Oc1nnn[nH]1 | 17 |
| COC(=O)[C@@]1(OC)N[C@@](Cl)(N(C)C)C[C@@H]1Oc1nnn[nH]1 | 10 |
| COC(=O)[C@@]1(OC)N[C@@](Cl)(N(C)C)C[C@H]1Oc1nnn[nH]1 | 8 |
| COC(=O)[C@@]1(OC)N[C@](Cl)(N(C)C)C[C@H]1Oc1nnn[nH]1 | 0 |

C7H8F3NO3 (±1 kJ/mol)

| isomer | ΔH relative to the lowest isomer listed (kJ/mol) |
| --- | --- |
| COC[C@@H]1C(=O)NC(=O)[C@@H]1C(F)(F)F | 17 |
| COC[C@@H]1C(=O)NC(=O)[C@H]1C(F)(F)F | 0 |

C7H8N4O3S (±3 kJ/mol)

| isomer | ΔH relative to the lowest isomer listed (kJ/mol) |
| --- | --- |
| C=C(NC(C)=O)c1nsc(O/C=N\O)n1 | 183 |
| NS(=O)(=O)c1cc(CO)c2n[nH]nc2c1 | 110 |
| CC(=O)c1snnc1C(=O)NCC(N)=O | 0 |

C15H24N4O2S2 (±1.4 kJ/mol)

| isomer | ΔH relative to the lowest isomer listed (kJ/mol) |
| --- | --- |
| CN[C@@H]1[C@@H]2[C@H](C(C)(C)C)CC[C@H]2S[C@@H]1S(=O)(=O)c1cnncn1 | 48 |
| CN[C@@H]1[C@@H]2[C@H](C(C)(C)C)CC[C@H]2S[C@H]1S(=O)(=O)c1cnncn1 | 30 |
| CN[C@@H]1[C@@H]2[C@H](CC[C@@H]2C(C)(C)C)S[C@@H]1S(=O)(=O)c1cnncn1 | 29 |
| CN[C@@H]1[C@@H]2[C@@H](CC[C@@H]2C(C)(C)C)S[C@@H]1S(=O)(=O)c1cnncn1 | 0 |

C6H6O3 (±0.8 kJ/mol)

| isomer | ΔH relative to the lowest isomer listed (kJ/mol) |
| --- | --- |
| C#C[C@@H]1C[C@H](O)C(=O)O1 | 1 |
| C#C[C@@H]1C[C@@H](O)C(=O)O1 | 0 |

C15H20O2 (±1.1 kJ/mol)

| isomer | ΔH relative to the lowest isomer listed (kJ/mol) |
| --- | --- |
| CC(C)(C)COC(=O)/C=C\Cc1ccccc1 | 7 |
| CC(C)(C)COC(=O)/C=C/Cc1ccccc1 | 0 |